## Calculated conformers (gas phase, atoms numbered as in the SMILES, hydrogens last, machine-learned potential, ±0.4 kJ/mol)

### C/C(=C/Br)S(C)(=O)=O

{"conformer": "1", "shape": "C1-C2-S5-C6 111°", "relative_energy_kj_per_mol": 0.00}
{"conformer": "2", "shape": "C1-C2-S5-C6 0°", "relative_energy_kj_per_mol": 14.82}

### C/C(=C/C#N)[C@@H]1CO1

{"conformer": "1", "shape": "C1-C2-C6-C7 124°", "relative_energy_kj_per_mol": 0.00}
{"conformer": "2", "shape": "C1-C2-C6-C7 -130°", "relative_energy_kj_per_mol": 6.96}

### C/C(=C\C#N)[C@@H]1CO1

{"conformer": "1", "shape": "C1-C2-C6-C7 -109°", "relative_energy_kj_per_mol": 0.00}
{"conformer": "2", "shape": "C1-C2-C6-C7 136°", "relative_energy_kj_per_mol": 9.70}